Electron affinities of radicals, calculated (gas phase, 298.15 K, ±0.02 eV)

radical	anion	electron affinity (eV)
[NH]c1c[nH]c(N)n1	[NH-]c1c[nH]c(N)n1	0.814
[NH]c1nc(N)c[nH]1	[NH-]c1nc(N)c[nH]1	1.274
NC1=C[N]C(N)=N1	Nc1c[n-]c(N)n1	1.457
CC(C)[CH]C(=O)NCN(C)C	CC(C)[CH-]C(=O)NCN(C)C	1.504
Nc1cccc(NC(=O)[CH]S)c1	Nc1cccc(NC(=O)[CH-]S)c1	1.927
[NH]c1cccc(NC(=O)CS)c1	[NH-]c1cccc(NC(=O)CS)c1	2.025
[NH]c1cc2ccc(CO)cc2o1	[NH-]c1cc2ccc(CO)cc2o1	2.030
Nc1cc2ccc(C[O])cc2o1	Nc1cc2ccc(C[O-])cc2o1	2.106
CSC1C[CH]C(=O)C(Br)C1	CSC1C[CH-]C(=O)C(Br)C1	2.116
CSC1CCC(=O)[C](Br)C1	CSC1CCC(=O)[C-](Br)C1	2.167
CC(C)CC(=O)[N]CN(C)C	CC(C)CC(=O)[N-]CN(C)C	2.805
Nc1cccc(NC(=O)C[S])c1	Nc1cccc(NC(=O)C[S-])c1	2.834
Nc1cccc([N]C(=O)CS)c1	Nc1cccc([N-]C(=O)CS)c1	2.970